**Computed proton affinities (gas phase, 298.15 K, machine-learned potential, ±2 kJ/mol)**

**CC(C)CC(N)CCl**

ion formed: atom; proton affinity (kJ/mol)
CC(C)CC([NH3+])CCl: N; 917.9

**CC(C)CC=CCCO**

CC(C)CC=CCC[OH2+]: O; 821.5

**C=NCBr**

C=[NH+]CBr: N; 869.8

**CCCNCS(C)(=O)=O**

CCC[NH2+]CS(C)(=O)=O: N; 909.9